**Conformers (calculated, gas phase, atoms numbered as in the SMILES, hydrogens last, ±0.004 eV)**

C[S@](=O)/N=C\C=C/CCl:

conformer: shape, relative energy (eV)
- 1: C1-S2-N4-C5 133°; N4-C5-C6-C7 -179°; C6-C7-C8-Cl9 -114°, 0.000
- 2: C1-S2-N4-C5 -171°; N4-C5-C6-C7 -77°; C6-C7-C8-Cl9 -119°, 0.183

C[S@](=O)/N=C\C=C\CCl:

- 1: C1-S2-N4-C5 131°; N4-C5-C6-C7 -180°; C6-C7-C8-Cl9 121°, 0.000
- 2: C1-S2-N4-C5 130°; N4-C5-C6-C7 179°; C6-C7-C8-Cl9 -121°, 0.000
- 3: C1-S2-N4-C5 131°; N4-C5-C6-C7 179°; C6-C7-C8-Cl9 0°, 0.048
- 4: C1-S2-N4-C5 -107°; N4-C5-C6-C7 174°; C6-C7-C8-Cl9 115°, 0.204

C[S@](=O)/N=C/C=C/CF:

- 1: C1-S2-N4-C5 122°; N4-C5-C6-C7 179°; C6-C7-C8-F9 0°, 0.000
- 2: C1-S2-N4-C5 121°; N4-C5-C6-C7 179°; C6-C7-C8-F9 127°, 0.026
- 3: C1-S2-N4-C5 122°; N4-C5-C6-C7 179°; C6-C7-C8-F9 -127°, 0.028
- 4: C1-S2-N4-C5 122°; N4-C5-C6-C7 1°; C6-C7-C8-F9 0°, 0.098

C[S@](=O)/N=C/C=C/[N+](=O)[O-]:

- 1: C1-S2-N4-C5 122°; N4-C5-C6-C7 178°; C6-C7-N8-O9 180°, 0.000
- 2: C1-S2-N4-C5 121°; N4-C5-C6-C7 -10°; C6-C7-N8-O9 1°, 0.082
- 3: C1-S2-N4-C5 -127°; N4-C5-C6-C7 -178°; C6-C7-N8-O9 -179°, 0.280